Calculated reaction enthalpies from bond strengths (isolated molecules, 298.15 K, bond dissociation enthalpies in kJ/mol, ±2 kJ/mol)

COC(=O)CC(=O)C=CCC(F)(F)F + hydrogen, [H][H] → methane, C + O=C(O)CC(=O)C=CCC(F)(F)F; broken C-O in COC(=O)CC(=O)C=CCC(F)(F)F 373.1, H-H in hydrogen, [H][H] 435.4; formed C-H in methane, C 438.0, O-H in O=C(O)CC(=O)C=CCC(F)(F)F 461.7; ΔH 808.5 - 899.7 = -91.2 kJ/mol

C[Si](C)(C)COC(=O)OCS + water, O → C[Si](C)(C)CO + O=C(O)OCS; broken C-O in C[Si](C)(C)COC(=O)OCS 357.7, O-H in water, O 496.4; formed C-O in C[Si](C)(C)CO 365.0, O-H in O=C(O)OCS 465.1; ΔH 854.1 - 830.1 = 24.0 kJ/mol

O=CCCC(=O)CF + hydrogen chloride, Cl → O=C(CF)CCl + acetaldehyde, CC=O; broken C-C in O=CCCC(=O)CF 326.0, Cl-H in hydrogen chloride, Cl 431.1; formed C-Cl in O=C(CF)CCl 308.2, C-H in acetaldehyde, CC=O 398.6; ΔH 757.1 - 706.8 = 50.3 kJ/mol

CC(=O)NCNC(=O)OC[N+](=O)[O-] + hydrogen fluoride, F → CC(=O)F + NCNC(=O)OC[N+](=O)[O-]; broken C-N in CC(=O)NCNC(=O)OC[N+](=O)[O-] 418.1, F-H in hydrogen fluoride, F 570.3; formed C-F in CC(=O)F 509.2, N-H in NCNC(=O)OC[N+](=O)[O-] 428.6; ΔH 988.4 - 937.8 = 50.6 kJ/mol